# Calculated geometry and vibrations of CC[C@@](C)(COCF)C[C@H](C)N1C[C@@H]2[C@H]1SCC[C@@]2(C=O)[N+](=O)[O-], C16H27FN2O4S (isolated molecules, Å, at the energy minimum)

Harmonic vibrations (cm^-1): 17, 31, 37, 45, 66, 75, 76, 81, 92, 106, 118, 140, 150, 157, 184, 190, 199, 221, 229, 241, 252, 258, 277, 291, 302, 305, 320, 343, 350, 378, 392, 411, 422, 473, 487, 492, 504, 523, 535, 591, 615, 687, 711, 716, 741, 762, 774, 796, 804, 834, 866, 890, 905, 922, 929, 950, 969, 984, 987, 994, 1006, 1019, 1022, 1034, 1044, 1054, 1067, 1080, 1082, 1089, 1113, 1118, 1153, 1166, 1181, 1194, 1206, 1211, 1219, 1226, 1232, 1255, 1257, 1274, 1286, 1289, 1291, 1295, 1313, 1320, 1324, 1339, 1354, 1355, 1377, 1378, 1388, 1388, 1406, 1408, 1417, 1419, 1424, 1430, 1450, 1473, 1484, 1488, 1491, 1500, 1501, 1502, 1511, 1514, 1518, 1523, 1524, 1536, 1606, 1784, 2912, 2957, 2996, 2997, 3007, 3020, 3031, 3035, 3042, 3048, 3049, 3056, 3063, 3077, 3082, 3084, 3088, 3106, 3118, 3119, 3126, 3126, 3130, 3143, 3144, 3145, 3156
Zero-point energy: 270.1 kcal/mol
Entropy at 298.15 K (vibrations below 60 cm^-1 counted as 60): 713.3 J/(mol K)
Rotational constants (GHz): 0.409, 0.114, 0.098

51
C16H27FN2O4S
C -1.437 -1.081 2.988
C 0.030 -0.671 3.038
C 0.338 0.764 2.573
C -0.505 1.765 3.363
C 1.808 1.003 2.892
O 2.176 2.330 2.523
C 3.432 2.678 2.935
F 4.397 1.987 2.217
C 0.041 0.965 1.076
C 0.877 0.165 0.065
C 2.051 0.963 -0.481
N 0.006 -0.227 -1.039
C -1.016 -1.257 -0.762
C -0.720 -1.902 -2.130
C 0.570 -1.051 -2.120
S 1.017 -0.238 -3.651
C -0.526 0.671 -3.947
C -1.808 -0.019 -3.458
C -1.699 -1.515 -3.239
C -3.049 -2.136 -2.873
O -3.910 -1.522 -2.301
N -1.310 -2.225 -4.528
O -1.519 -1.641 -5.577
O -0.903 -3.372 -4.430
H -2.044 -0.479 3.662
H -1.545 -2.122 3.291
H -1.858 -0.986 1.988
H 0.380 -0.772 4.070
H 0.622 -1.376 2.451
H -1.559 1.678 3.105
H -0.402 1.596 4.437
H -0.187 2.783 3.144
H 1.973 0.877 3.969
H 2.442 0.285 2.366
H 3.567 3.736 2.732
H 3.602 2.433 3.986
H 0.145 2.026 0.840
H -1.013 0.726 0.921
H 1.268 -0.749 0.545
H 2.696 1.304 0.325
H 2.649 0.371 -1.172
H 1.682 1.836 -1.020
H -0.731 -1.930 0.055
H -2.022 -0.876 -0.584
H -0.571 -2.977 -2.130
H 1.442 -1.643 -1.820
H -0.559 0.801 -5.026
H -0.447 1.650 -3.480
H -2.614 0.179 -4.162
H -2.105 0.400 -2.500
H -3.155 -3.204 -3.127